# Geometry, computed (isolated molecules, Å, at the energy minimum)

20
C6H10BrN3
C 0.632 -1.311 0.732
C 0.197 1.180 -0.770
H -1.522 -1.481 0.606
H -0.713 -1.413 -0.957
C -0.703 -1.008 0.059
H -1.003 0.910 0.986
H 0.029 2.255 -0.803
C 1.779 -0.631 -0.005
H 0.611 -0.964 1.767
N -2.178 0.817 -0.763
Br 1.738 1.763 1.573
H 2.346 1.314 -0.759
H 2.729 -0.812 0.495
C 1.555 0.863 -0.169
N -4.209 0.181 0.268
H 0.800 -2.387 0.760
C -0.934 0.495 -0.024
H 0.195 0.813 -1.801
H 1.856 -1.048 -1.015
N -3.205 0.463 -0.181

Structure: [N-]=[N+]=N[C@H]1CCC[C@H](Br)C1

28
C11H14N2O
H -1.323 2.054 0.296
O -2.214 -2.029 -1.003
C 1.062 -0.766 1.634
C 1.356 0.688 2.016
N 2.199 0.825 4.494
H 3.239 0.198 -2.201
H -3.279 -1.412 -3.343
C 0.567 -0.851 0.186
H 0.275 -1.880 -0.030
H 0.287 -1.160 2.294
N -1.203 -0.037 -1.339
H 0.345 2.597 2.085
H -1.456 -0.389 0.660
C -2.226 -1.168 -3.235
H -0.797 0.569 -2.030
H 0.331 1.894 -0.287
H -2.016 -0.228 -3.740
C 1.839 0.767 3.396
H 1.952 -1.379 1.764
C -0.687 0.029 0.009
H -1.649 -1.962 -3.703
C -1.889 -1.135 -1.766
C -0.408 1.472 0.401
C 0.111 1.564 1.831
C 1.615 -0.457 -0.759
H -0.660 1.227 2.528
H 2.155 1.063 1.370
C 2.473 -0.096 -1.526

Structure: C#C[C@H]1C[C@H](C#N)CC[C@H]1NC(C)=O

28
C11H14N2O
O 0.363 0.565 2.478
H -2.471 -0.164 0.441
H 0.262 -1.112 4.472
H 3.631 -2.352 -0.884
H 0.327 0.041 -2.597
C -0.591 1.777 -1.714
H -1.356 1.125 0.875
N -1.042 2.946 -4.016
C 1.950 -0.849 -0.636
H -0.674 -1.379 -0.702
C 0.628 -1.555 3.550
C 2.836 -1.657 -0.768
N -0.182 -1.280 1.280
C -0.416 -0.597 0.017
H 0.229 -2.561 3.443
H 1.132 0.860 0.236
H -0.322 2.551 -0.990
H -0.090 -2.279 1.253
H -2.142 0.319 -1.976
C 0.261 -0.648 2.402
H -2.673 1.766 -1.134
C 0.852 0.106 -0.503
H 1.714 -1.609 3.610
H 1.472 1.307 -2.185
C -1.585 0.381 0.113
C -1.851 1.058 -1.225
C 0.575 0.793 -1.844
C -0.839 2.443 -2.995

Structure: C#C[C@H]1C[C@@H](C#N)CC[C@@H]1NC(C)=O

42
C18H24
C -0.385 -1.328 3.356
H 0.670 -1.506 3.520
H -0.768 1.378 -2.086
C -1.695 3.519 0.504
C -3.092 -0.877 2.961
C 1.900 -0.362 -0.761
C 0.793 -0.099 -1.781
C -2.664 -2.102 3.461
H 2.021 0.777 -3.293
H -0.561 -0.616 -4.139
H -0.222 1.951 2.704
C 1.322 -0.065 -3.223
H 2.366 -1.323 -4.637
H -4.146 -0.691 2.811
H -2.506 1.072 2.279
H 1.439 -2.217 -3.434
C -0.455 1.203 0.024
H -0.965 -3.270 4.059
C 1.374 -0.360 0.668
C 0.202 0.160 -4.237
H 2.193 -0.540 1.369
H 2.669 0.411 -0.872
C -0.799 -0.097 2.846
C -2.166 0.117 2.659
C 0.677 0.946 1.030
H -3.383 -2.874 3.699
H -0.283 1.126 -4.117
H 0.595 0.112 -5.253
C -1.307 -2.324 3.661
H 0.068 -0.923 -1.714
H 0.763 2.039 -1.539
H 0.668 -1.187 0.792
H 2.979 -1.474 -2.997
C 0.204 0.969 2.493
H 2.381 -1.319 -0.961
H -2.184 4.444 0.687
H -1.185 0.393 0.125
H 1.084 0.854 3.130
C 0.072 1.198 -1.417
H 1.397 1.764 0.917
C 2.075 -1.342 -3.587
C -1.146 2.465 0.295

Structure: C#C[C@H]1C[C@@H](C(C)C)CC[C@@H]1Cc1ccccc1

24
C8H12N2O2
H 3.216 0.603 1.286
O -0.736 -2.160 -0.374
N 2.952 0.271 0.367
C -1.265 0.104 -0.705
H 1.923 0.539 -2.034
H -3.319 -0.998 3.152
C -0.879 0.454 0.737
H -0.472 0.195 -2.697
C 0.568 0.093 1.103
H 0.665 -0.989 1.175
C 1.209 0.135 -1.318
H 1.514 1.720 0.073
H 1.298 -0.954 -1.347
O -2.451 -1.676 -1.607
C 1.568 0.626 0.076
H 3.048 -0.737 0.387
C -0.203 0.556 -1.705
H -0.962 1.546 0.770
C -2.628 -0.575 2.466
C -1.839 -0.094 1.692
H 0.786 0.514 2.086
H -0.258 1.647 -1.739
N -1.508 -1.368 -0.895
H -2.227 0.546 -0.947

Structure: C#C[C@H]1C[C@@H](N)CC[C@H]1[N+](=O)[O-]

24
C8H12N2O2
H 1.836 0.204 -0.285
C -1.247 0.847 0.762
N -2.091 0.671 -1.533
C -0.844 0.677 -0.696
H -0.306 0.926 2.695
H -1.923 0.033 1.028
H -0.719 -1.447 -0.641
C -0.009 0.824 1.650
H -1.791 1.784 0.880
O -2.818 -0.307 -1.444
O -2.310 1.654 -2.222
H 1.768 -0.314 3.242
C 0.618 -0.849 -3.485
H -0.275 1.532 -1.053
H 2.531 -1.258 2.162
H 1.722 -1.545 -0.160
C -0.063 -0.618 -0.918
C 0.784 -0.460 1.456
H 0.880 -0.930 -4.511
H 0.133 -1.304 1.728
C 1.170 -0.616 -0.007
C 0.311 -0.766 -2.323
H 0.646 1.667 1.417
N 1.999 -0.402 2.261

Structure: C#C[C@H]1C[C@@H](N)CC[C@@H]1[N+](=O)[O-]